Computed conformers (isolated molecules, atoms numbered as in the SMILES, hydrogens last, from a machine-learned potential, ±0.1 kcal/mol):

**C#CCC/N=C(\C[Si](C)(C)C)OC**

conformer: shape | ΔE (kcal/mol)
1: C2-C3-C4-N5 -68°; C3-C4-N5-C6 108°; N5-C6-C7-Si8 91°; C6-C7-Si8-C9 54°; N5-C6-O12-C13 -1° | 0.00
2: C2-C3-C4-N5 -67°; C3-C4-N5-C6 107°; N5-C6-C7-Si8 93°; C6-C7-Si8-C9 66°; N5-C6-O12-C13 1° | 0.06
3: C2-C3-C4-N5 177°; C3-C4-N5-C6 96°; N5-C6-C7-Si8 95°; C6-C7-Si8-C9 -178°; N5-C6-O12-C13 -1° | 0.36
4: C2-C3-C4-N5 178°; C3-C4-N5-C6 95°; N5-C6-C7-Si8 96°; C6-C7-Si8-C9 -53°; N5-C6-O12-C13 -1° | 0.41
5: C2-C3-C4-N5 -65°; C3-C4-N5-C6 172°; N5-C6-C7-Si8 98°; C6-C7-Si8-C9 63°; N5-C6-O12-C13 1° | 1.11

**C#CC/N=C(/C)OC**

1: C2-C3-N4-C5 75°; N4-C5-O7-C8 -175° | 0.00
2: C2-C3-N4-C5 78°; N4-C5-O7-C8 -179° | 0.00
3: C2-C3-N4-C5 -180°; N4-C5-O7-C8 180° | 0.15

**C#CC/N=C(\CCCO)OC**

1: C2-C3-N4-C5 110°; N4-C5-C6-C7 -105°; C5-C6-C7-C8 62°; C6-C7-C8-O9 61°; C7-C8-O9-H21 -139° | 0.00
2: C2-C3-N4-C5 -78°; N4-C5-C6-C7 -117°; C5-C6-C7-C8 58°; C6-C7-C8-O9 59°; C7-C8-O9-H21 178° | 1.22
3: C2-C3-N4-C5 100°; N4-C5-C6-C7 -83°; C5-C6-C7-C8 -77°; C6-C7-C8-O9 67°; C7-C8-O9-H21 -65° | 2.19
4: C2-C3-N4-C5 71°; N4-C5-C6-C7 -109°; C5-C6-C7-C8 179°; C6-C7-C8-O9 61°; C7-C8-O9-H21 -180° | 2.24
5: C2-C3-N4-C5 82°; N4-C5-C6-C7 94°; C5-C6-C7-C8 -176°; C6-C7-C8-O9 64°; C7-C8-O9-H21 -178° | 2.34

**C#CC/N=C(/CCCl)OC**

1: C2-C3-N4-C5 78°; N4-C5-C6-C7 0°; C5-C6-C7-Cl8 -180°; N4-C5-O9-C10 -178° | 0.00
2: C2-C3-N4-C5 180°; N4-C5-C6-C7 0°; C5-C6-C7-Cl8 -180°; N4-C5-O9-C10 179° | 0.10
3: C2-C3-N4-C5 176°; N4-C5-C6-C7 62°; C5-C6-C7-Cl8 67°; N4-C5-O9-C10 -172° | 1.57
4: C2-C3-N4-C5 77°; N4-C5-C6-C7 67°; C5-C6-C7-Cl8 67°; N4-C5-O9-C10 -177° | 1.66
5: C2-C3-N4-C5 77°; N4-C5-C6-C7 17°; C5-C6-C7-Cl8 76°; N4-C5-O9-C10 -175° | 1.81

**C#CC/N=C(\CCCl)OC**

1: C2-C3-N4-C5 74°; N4-C5-C6-C7 117°; C5-C6-C7-Cl8 -64°; N4-C5-O9-C10 -2° | 0.00
2: C2-C3-N4-C5 69°; N4-C5-C6-C7 -110°; C5-C6-C7-Cl8 -180°; N4-C5-O9-C10 0° | 0.19
3: C2-C3-N4-C5 79°; N4-C5-C6-C7 96°; C5-C6-C7-Cl8 179°; N4-C5-O9-C10 0° | 1.03
4: C2-C3-N4-C5 79°; N4-C5-C6-C7 -169°; C5-C6-C7-Cl8 -180°; N4-C5-O9-C10 0° | 1.08
5: C2-C3-N4-C5 76°; N4-C5-C6-C7 -141°; C5-C6-C7-Cl8 63°; N4-C5-O9-C10 3° | 1.23

**C#CC/N=C(/CCc1ccccc1)OC**

1: C2-C3-N4-C5 82°; N4-C5-C6-C7 77°; C5-C6-C7-C8 66°; C6-C7-C8-C9 92°; N4-C5-O14-C15 178° | 0.00
2: C2-C3-N4-C5 176°; N4-C5-C6-C7 72°; C5-C6-C7-C8 64°; C6-C7-C8-C9 -87°; N4-C5-O14-C15 -176° | 0.83
3: C2-C3-N4-C5 -175°; N4-C5-C6-C7 -15°; C5-C6-C7-C8 -75°; C6-C7-C8-C9 101°; N4-C5-O14-C15 177° | 0.94
4: C2-C3-N4-C5 175°; N4-C5-C6-C7 -2°; C5-C6-C7-C8 179°; C6-C7-C8-C9 -94°; N4-C5-O14-C15 179° | 1.14